**Reaction enthalpies from bond strengths (calculated, gas phase, 298.15 K, bond dissociation enthalpies in kJ/mol, ±3 kJ/mol)**

CN(Cc1ccccc1)C(=O)CC=O + chlorine (ClCl) → hydrogen chloride (Cl) + O=CCC(=O)N(CCl)Cc1ccccc1
Broken: H-C in CN(Cc1ccccc1)C(=O)CC=O 390.2, Cl-Cl in chlorine (ClCl) 242.0
Formed: H-Cl in hydrogen chloride (Cl) 431.1, C-Cl in O=CCC(=O)N(CCl)Cc1ccccc1 329.9
ΔH = 632.2 - 761.0 = -128.8 kJ/mol

CCC(C)(C)CCl + chloromethane (CCl) → CC(C)(C)CCl + chloroethane (CCCl)
Broken: C-C in CCC(C)(C)CCl 350.4, C-Cl in chloromethane (CCl) 349.7
Formed: C-C in CC(C)(C)CCl 358.0, C-Cl in chloroethane (CCCl) 354.2
ΔH = 700.1 - 712.2 = -12.1 kJ/mol

CC(=O)OCC(CC=O)OC(F)(F)F + water (O) → CC(=O)OCC(O)CC=O + OC(F)(F)F
Broken: C-O in CC(=O)OCC(CC=O)OC(F)(F)F 408.6, O-H in water (O) 496.4
Formed: C-O in CC(=O)OCC(O)CC=O 404.8, O-H in OC(F)(F)F 500.1
ΔH = 905.0 - 904.9 = 0.1 kJ/mol